## Electron affinities of radicals, calculated (gas phase, 298.15 K, machine-learned potential, ±0.5 kcal/mol)

radical: anion, electron affinity (kcal/mol)
[CH2]C(=O)NCC(=O)OCF: [CH2-]C(=O)NCC(=O)OCF, 44.9
CC(=O)N[CH]C(=O)OCF: CC(=O)N[CH-]C(=O)OCF, 46.1
CC(=O)[N]CC(=O)OCF: CC(=O)[N-]CC(=O)OCF, 72.1